Conformers of CCCNC(=O)Cc1ccc([N+](=O)[O-])cc1, computed (isolated molecules, atoms numbered as in the SMILES, hydrogens last, machine-learned potential, ±0.004 eV)

{"conformer": "1", "shape": "C1-C2-C3-N4 62°; C2-C3-N4-C5 -99°; C3-N4-C5-O6 -8°; N4-C5-C7-C8 -93°; C5-C7-C8-C9 -63°", "relative_energy_ev": 0.000}
{"conformer": "2", "shape": "C1-C2-C3-N4 62°; C2-C3-N4-C5 83°; C3-N4-C5-O6 3°; N4-C5-C7-C8 3°; C5-C7-C8-C9 -93°", "relative_energy_ev": 0.001}
{"conformer": "3", "shape": "C1-C2-C3-N4 -59°; C2-C3-N4-C5 -73°; C3-N4-C5-O6 -11°; N4-C5-C7-C8 -77°; C5-C7-C8-C9 -60°", "relative_energy_ev": 0.003}
{"conformer": "4", "shape": "C1-C2-C3-N4 179°; C2-C3-N4-C5 -84°; C3-N4-C5-O6 -3°; N4-C5-C7-C8 -5°; C5-C7-C8-C9 -89°", "relative_energy_ev": 0.005}
{"conformer": "5", "shape": "C1-C2-C3-N4 177°; C2-C3-N4-C5 -80°; C3-N4-C5-O6 -7°; N4-C5-C7-C8 -98°; C5-C7-C8-C9 -56°", "relative_energy_ev": 0.014}